Computed electron affinities of radicals (isolated molecules, 298.15 K, ±0.6 kcal/mol)

| radical | anion | electron affinity (kcal/mol) |
| --- | --- | --- |
| [CH2]S(=O)(=O)c1cc(N)nc(N(C)C)n1 | [CH2-]S(=O)(=O)c1cc(N)nc(N(C)C)n1 | 54.9 |
| [O]CCC(=O)SCc1cccs1 | O=C(CC[O-])SCc1cccs1 | 56.1 |
| O=C([CH]CO)SCc1cccs1 | O=C([CH-]CO)SCc1cccs1 | 58.3 |
| CN(C)c1nc([NH])cc(S(C)(=O)=O)n1 | CN(C)c1nc([NH-])cc(S(C)(=O)=O)n1 | 73.0 |